**Conformers (calculated, gas phase, atoms numbered as in the SMILES, hydrogens last, from a machine-learned potential, ±0.4 kJ/mol)**

**CO[C@]1(O)C[C@@H](CO)O[C@H]1NC(=O)[C@@H]1CCNCOCC1**

conformer	shape	relative energy (kJ/mol)
1	C1-O2-C3-O4 63°; O2-C3-O4-H25 -155°; C5-C6-C7-O8 61°; C6-C7-O8-H31 69°; O9-C10-N11-C12 -101°; hydrogen bond O4-H···O8 1.95 Å	0.00
2	C1-O2-C3-O4 -63°; O2-C3-O4-H25 -70°; C5-C6-C7-O8 57°; C6-C7-O8-H31 54°; O9-C10-N11-C12 -111°	1.59
3	C1-O2-C3-O4 -49°; O2-C3-O4-H25 100°; C5-C6-C7-O8 55°; C6-C7-O8-H31 174°; O9-C10-N11-C12 -166°; hydrogen bond O4-H···O13 1.88 Å; hydrogen bond N11-H···O8 2.13 Å	6.98
4	C1-O2-C3-O4 58°; O2-C3-O4-H25 78°; C5-C6-C7-O8 176°; C6-C7-O8-H31 -51°; O9-C10-N11-C12 -165°; hydrogen bond O4-H···O13 1.89 Å	11.07
5	C1-O2-C3-O4 58°; O2-C3-O4-H25 76°; C5-C6-C7-O8 -174°; C6-C7-O8-H31 -177°; O9-C10-N11-C12 -166°; hydrogen bond O4-H···O13 1.89 Å	15.75

**CSc1cc2cccc(C(C)C)c2[nH]1**

conformer	shape	relative energy (kJ/mol)
1	C1-S2-C3-C4 -97°; C8-C9-C10-C11 -103°	0.00
2	C1-S2-C3-C4 99°; C8-C9-C10-C11 -104°	0.06
3	C1-S2-C3-C4 97°; C8-C9-C10-C11 116°	2.05
4	C1-S2-C3-C4 0°; C8-C9-C10-C11 -62°	4.58